## Calculated bond lengths and angles (gas phase, atoms numbered as in the SMILES, hydrogens last)

### ONC(=S)NBr

bond,length (Å)
O1-N2,1.375
N2-C3,1.322
C3=S4,1.664
C3-N5,1.388
N5-Br6,1.881
O1-H7,0.984
N2-H8,1.005
N5-H9,1.011

angle,value (degrees)
O1-N2-C3,120.5
N2-C3-S4,122.5
N2-C3-N5,117.4
S4-C3-N5,119.9
C3-N5-Br6,118.2

### ONC(=S)NC1CC1

bond,length (Å)
O1-N2,1.420
N2-C3,1.392
C3=S4,1.652
C3-N5,1.338
N5-C6,1.429
C6-C7,1.497
C7-C8,1.506
C8-C6,1.495
O1-H9,0.961
N2-H10,1.011
N5-H11,1.007
C6-H12,1.081
C7-H13,1.078
C7-H14,1.080
C8-H15,1.078
C8-H16,1.079

angle,value (degrees)
O1-N2-C3,114.5
N2-C3-S4,118.9
N2-C3-N5,114.9
S4-C3-N5,126.2
C3-N5-C6,122.2
N5-C6-C7,116.8
N5-C6-C8,118.3
C7-C6-C8,60.5
C6-C7-C8,59.7
C7-C8-C6,59.8

### ONC(=S)NC1CCC1

bond,length (Å)
O1-N2,1.421
N2-C3,1.392
C3=S4,1.656
C3-N5,1.332
N5-C6,1.441
C6-C7,1.535
C7-C8,1.546
C8-C9,1.546
C9-C6,1.541
O1-H10,0.961
N2-H11,1.011
N5-H12,1.007
C6-H13,1.090
C7-H14,1.091
C7-H15,1.087
C8-H16,1.086
C8-H17,1.088
C9-H18,1.090
C9-H19,1.085

angle,value (degrees)
O1-N2-C3,114.2
N2-C3-S4,118.7
N2-C3-N5,115.3
S4-C3-N5,125.9
C3-N5-C6,123.2
N5-C6-C7,116.3
N5-C6-C9,119.7
C7-C6-C9,88.8
C6-C7-C8,87.5
C7-C8-C9,88.2
C8-C9-C6,87.3

### ONC(=S)NCF

bond,length (Å)
O1-N2,1.416
N2-C3,1.384
C3=S4,1.647
C3-N5,1.352
N5-C6,1.418
C6-F7,1.384
O1-H8,0.962
N2-H9,1.010
N5-H10,1.007
C6-H11,1.086
C6-H12,1.085

angle,value (degrees)
O1-N2-C3,115.3
N2-C3-S4,119.0
N2-C3-N5,114.0
S4-C3-N5,126.9
C3-N5-C6,122.9
N5-C6-F7,110.8

### S=C(NBr)Nc1ccc(Cl)cc1

bond,length (Å)
S1=C2,1.653
C2-N3,1.392
N3-Br4,1.888
C2-N5,1.344
N5-C6,1.411
C6:C7,1.395
C7:C8,1.386
C8:C9,1.389
C9-Cl10,1.730
C9:C11,1.387
C11:C12,1.390
C12:C6,1.392
N3-H13,1.012
N5-H14,1.009
C7-H15,1.082
C8-H16,1.079
C11-H17,1.080
C12-H18,1.077

angle,value (degrees)
S1-C2-N3,116.2
S1-C2-N5,128.9
N3-C2-N5,114.8
C2-N3-Br4,119.9
C2-N5-C6,129.2
N5-C6-C7,116.7
N5-C6-C12,123.3
C7-C6-C12,119.9
C6-C7-C8,120.6
C7-C8-C9,119.1
C8-C9-Cl10,119.5
C8-C9-C11,120.8
Cl10-C9-C11,119.7
C9-C11-C12,120.0

### S=C(NC1CC1)N[C@@H]1CO1

bond,length (Å)
S1=C2,1.665
C2-N3,1.359
N3-C4,1.426
C4-C5,1.495
C5-C6,1.502
C2-N7,1.348
N7-C8,1.425
C8-C9,1.457
C9-O10,1.446
C6-C4,1.509
O10-C8,1.408
N3-H11,1.006
C4-H12,1.084
C5-H13,1.078
C5-H14,1.079
C6-H15,1.079
C6-H16,1.079
N7-H17,1.007
C8-H18,1.081
C9-H19,1.081
C9-H20,1.081

angle,value (degrees)
S1-C2-N3,121.7
S1-C2-N7,123.1
N3-C2-N7,115.2
C2-N3-C4,124.2
N3-C4-C5,117.0
N3-C4-C6,118.3
C5-C4-C6,60.0
C4-C5-C6,60.5
C5-C6-C4,59.5
C2-N7-C8,122.6
N7-C8-C9,120.6
N7-C8-O10,112.4
C9-C8-O10,60.6
C8-C9-O10,58.0